Conformers, calculated (gas phase, atoms numbered as in the SMILES, hydrogens last, ±0.4 kJ/mol)

CC(C)(C)COC(=O)/C=C/C(F)(F)F

conformer,shape,relative energy (kJ/mol)
1,C1-C2-C5-O6 180°; C2-C5-O6-C7 180°; C5-O6-C7-O8 0°; O6-C7-C9-C10 -180°; C9-C10-C11-F12 0°,0.00
2,C1-C2-C5-O6 -61°; C2-C5-O6-C7 104°; C5-O6-C7-O8 1°; O6-C7-C9-C10 178°; C9-C10-C11-F12 120°,1.28
3,C1-C2-C5-O6 63°; C2-C5-O6-C7 -106°; C5-O6-C7-O8 0°; O6-C7-C9-C10 178°; C9-C10-C11-F12 -121°,1.31
4,C1-C2-C5-O6 180°; C2-C5-O6-C7 -180°; C5-O6-C7-O8 0°; O6-C7-C9-C10 0°; C9-C10-C11-F12 -120°,2.29

CN[C@@]1(OC)O[C@@](N)(C(F)(F)F)[C@@H](F)[C@H]1C(C)(C)CC(C)C

conformer,shape,relative energy (kJ/mol)
1,C1-N2-C3-O4 -59°; N2-C3-O4-C5 175°; O6-C7-N8-H30 52°; O6-C7-C9-F10 52°; C13-C15-C16-C17 52°,0.00
2,C1-N2-C3-O4 -60°; N2-C3-O4-C5 164°; O6-C7-N8-H30 169°; O6-C7-C9-F10 52°; C13-C15-C16-C17 179°,5.80
3,C1-N2-C3-O4 -61°; N2-C3-O4-C5 158°; O6-C7-N8-H30 52°; O6-C7-C9-F10 -67°; C13-C15-C16-C17 -56°,13.50
4,C1-N2-C3-O4 -165°; N2-C3-O4-C5 54°; O6-C7-N8-H30 -56°; O6-C7-C9-F10 165°; C13-C15-C16-C17 68°,14.39
5,C1-N2-C3-O4 -58°; N2-C3-O4-C5 174°; O6-C7-N8-H30 -64°; O6-C7-C9-F10 -73°; C13-C15-C16-C17 -76°,15.17

CN[C@@]1(OC)O[C@@](N)(C(F)(F)F)[C@H](F)[C@@H]1C(C)(C)CC(C)C

conformer,shape,relative energy (kJ/mol)
1,C1-N2-C3-O4 -179°; N2-C3-O4-C5 59°; O6-C7-N8-H30 -75°; O6-C7-C9-F10 176°; C13-C15-C16-C17 -56°,0.00
2,C1-N2-C3-O4 -177°; N2-C3-O4-C5 55°; O6-C7-N8-H30 173°; O6-C7-C9-F10 -176°; C13-C15-C16-C17 -75°,5.93
3,C1-N2-C3-O4 -60°; N2-C3-O4-C5 154°; O6-C7-N8-H30 -71°; O6-C7-C9-F10 176°; C13-C15-C16-C17 -65°,8.54
4,C1-N2-C3-O4 179°; N2-C3-O4-C5 57°; O6-C7-N8-H30 -67°; O6-C7-C9-F10 -175°; C13-C15-C16-C17 -168°,9.61
5,C1-N2-C3-O4 180°; N2-C3-O4-C5 60°; O6-C7-N8-H30 46°; O6-C7-C9-F10 56°; C13-C15-C16-C17 -78°,13.36